Bonds broken and formed (calculated, gas phase, 298.15 K, bond dissociation enthalpies in kJ/mol, machine-learned potential, ±1.9 kJ/mol)

NCSC(=O)CBr + Cl (hydrogen chloride) → NCl + CSC(=O)CBr: ΔH 120.9 kJ/mol
  broken: N-C in NCSC(=O)CBr 346.9, Cl-H in Cl (hydrogen chloride) 431.1
  formed: N-Cl in NCl 256.4, C-H in CSC(=O)CBr 400.7